## Calculated bond dissociation enthalpy by substituent (isolated molecules, 298.15 K, ±0.03 eV)

substituent,molecule,product,bond dissociation enthalpy (eV)
carbamoyl,CCC(N)C(N)=O,C[CH]C(N)C(N)=O + [H],4.255
4-pyridyl,CCC(N)c1ccncc1,C[CH]C(N)c1ccncc1 + [H],4.292
methoxymethyl,CCC(N)COC,C[CH]C(N)COC + [H],4.297
H,CCCN,C[CH]CN + [H],4.299
propargyl,C#CCC(N)CC,C#CCC(N)[CH]C + [H],4.314
chloromethyl,CCC(N)CCl,C[CH]C(N)CCl + [H],4.318
hydroxy,CCC(N)O,C[CH]C(N)O + [H],4.327
cyano,CCC(N)C#N,C[CH]C(N)C#N + [H],4.348

substituent,molecule,product,bond dissociation enthalpy (eV)
tert-butyl,CC(C)(C)c1cccc(S(=O)(=O)NCC(=O)O)c1,CC(C)(C)c1[c]c(S(=O)(=O)NCC(=O)O)ccc1 + [H],4.882
formyl,O=Cc1cccc(S(=O)(=O)NCC(=O)O)c1,O=Cc1[c]c(S(=O)(=O)NCC(=O)O)ccc1 + [H],4.921
ethynyl,C#Cc1cccc(S(=O)(=O)NCC(=O)O)c1,C#Cc1[c]c(S(=O)(=O)NCC(=O)O)ccc1 + [H],4.938
methyl,Cc1cccc(S(=O)(=O)NCC(=O)O)c1,Cc1[c]c(S(=O)(=O)NCC(=O)O)ccc1 + [H],4.941
ethyl,CCc1cccc(S(=O)(=O)NCC(=O)O)c1,CCc1[c]c(S(=O)(=O)NCC(=O)O)ccc1 + [H],4.956
cyclopropyl,O=C(O)CNS(=O)(=O)c1cccc(C2CC2)c1,O=C(O)CNS(=O)(=O)c1[c]c(C2CC2)ccc1 + [H],4.966
carboxy,O=C(O)CNS(=O)(=O)c1cccc(C(=O)O)c1,O=C(O)CNS(=O)(=O)c1[c]c(C(=O)O)ccc1 + [H],4.998
bromo,O=C(O)CNS(=O)(=O)c1cccc(Br)c1,O=C(O)CNS(=O)(=O)c1[c]c(Br)ccc1 + [H],5.005

substituent,molecule,product,bond dissociation enthalpy (eV)
acetoxy,CC(=O)OCOCOCS(C)=O,CC(=O)OC[O] + [CH2]OCS(C)=O,3.874
carbamoyl,CS(=O)COCOCC(N)=O,[CH2]OCS(C)=O + NC(=O)C[O],3.877
dimethylamino,CN(C)COCOCS(C)=O,CN(C)C[O] + [CH2]OCS(C)=O,3.889
aminomethyl,CS(=O)COCOCCN,[CH2]OCS(C)=O + NCC[O],3.892
4-methylphenyl,Cc1ccc(COCOCS(C)=O)cc1,Cc1ccc(C[O])cc1 + [CH2]OCS(C)=O,3.902
H,COCOCS(C)=O,C[O] + [CH2]OCS(C)=O,3.909
2-thienyl,CS(=O)COCOCc1cccs1,[CH2]OCS(C)=O + [O]Cc1cccs1,3.986